Geometry and vibrations (calculated, gas phase, Å, at the energy minimum)

**COc1ccc(C(=O)CCC(=O)F)cc1, C11H11FO3**

26
C11H11FO3
C 2.37 3.59 2.37
O 2.26 3.16 1.02
C 1.52 2.05 0.78
C 0.88 1.31 1.77
C 0.15 0.18 1.41
C 0.05 -0.22 0.08
C -0.74 -1.43 -0.24
O -1.26 -2.10 0.63
C -0.87 -1.85 -1.69
C -1.76 -3.06 -1.83
C -3.19 -2.74 -1.52
O -3.70 -1.67 -1.43
F -3.92 -3.86 -1.39
C 0.70 0.54 -0.90
C 1.43 1.66 -0.55
H 1.39 3.83 2.79
H 2.85 2.82 2.98
H 2.99 4.48 2.35
H 0.94 1.59 2.81
H -0.35 -0.41 2.17
H 0.13 -2.06 -2.08
H -1.27 -1.01 -2.27
H -1.45 -3.87 -1.17
H -1.74 -3.45 -2.85
H 0.64 0.26 -1.94
H 1.94 2.26 -1.30

Frequencies (harmonic, cm-1): 24, 37, 48, 74, 97, 129, 130, 232, 239, 253, 292, 304, 335, 408, 423, 498, 500, 519, 541, 567, 613, 641, 646, 732, 738, 822, 827, 831, 853, 959, 970, 987, 992, 1012, 1031, 1078, 1082, 1133, 1141, 1183, 1190, 1213, 1215, 1245, 1283, 1304, 1334, 1346, 1393, 1415, 1451, 1455, 1461, 1481, 1508, 1517, 1556, 1624, 1655, 1737, 1895, 3029, 3055, 3069, 3101, 3103, 3132, 3165, 3196, 3205, 3213, 3225
Zero-point energy: 530 kJ/mol
Entropy at 298.15 K (vibrations below 60 cm^-1 counted as 60): 499.0 J/(mol K)
Rotational constants (GHz): 2.117, 0.221, 0.213

**CCc1ccncc1Br, C7H8BrN**

17
C7H8BrN
C -1.66 -1.04 -1.26
C -1.56 -0.12 -0.04
C -0.13 0.22 0.27
C 0.46 1.38 -0.23
C 1.80 1.66 0.02
N 2.59 0.85 0.73
C 2.05 -0.26 1.22
C 0.72 -0.61 1.01
Br 0.10 -2.23 1.75
H -1.13 -1.97 -1.08
H -1.24 -0.56 -2.14
H -2.70 -1.27 -1.47
H -2.10 0.81 -0.23
H -2.01 -0.59 0.83
H -0.13 2.08 -0.81
H 2.25 2.56 -0.37
H 2.69 -0.91 1.79

Frequencies (harmonic, cm-1): 77, 116, 168, 201, 243, 292, 330, 422, 434, 528, 593, 707, 757, 794, 807, 849, 943, 990, 993, 1036, 1080, 1091, 1109, 1195, 1243, 1254, 1286, 1331, 1362, 1414, 1431, 1496, 1506, 1508, 1517, 1588, 1630, 3043, 3058, 3101, 3125, 3128, 3175, 3186, 3192
Zero-point energy: 355 kJ/mol
Entropy at 298.15 K (vibrations below 60 cm^-1 counted as 60): 388.2 J/(mol K)
Rotational constants (GHz): 1.585, 0.962, 0.631

**CC(C)(C)CC(CO)CO, C8H18O2**

28
C8H18O2
C -1.19 -2.49 0.51
C -1.03 -0.98 0.41
C -2.16 -0.43 -0.47
C -1.13 -0.37 1.80
C 0.33 -0.69 -0.23
C 0.73 0.79 -0.35
C 1.71 1.18 0.76
O 1.84 2.57 0.94
C 1.33 1.03 -1.72
O 1.76 2.39 -1.83
H -1.14 -2.96 -0.48
H -0.41 -2.93 1.13
H -2.15 -2.75 0.95
H -2.11 -0.86 -1.47
H -2.10 0.66 -0.56
H -3.13 -0.67 -0.05
H -2.10 -0.61 2.25
H -0.36 -0.77 2.46
H -1.03 0.71 1.78
H 1.11 -1.22 0.33
H 0.33 -1.15 -1.23
H -0.15 1.43 -0.25
H 2.68 0.71 0.55
H 1.36 0.78 1.71
H 2.01 2.94 0.06
H 2.19 0.35 -1.86
H 0.59 0.80 -2.49
H 2.23 2.50 -2.65

Frequencies (harmonic, cm-1): 46, 78, 104, 135, 216, 224, 249, 261, 263, 284, 302, 310, 351, 362, 392, 409, 437, 482, 535, 596, 760, 870, 892, 922, 940, 950, 954, 961, 1035, 1036, 1066, 1090, 1102, 1112, 1140, 1214, 1221, 1234, 1258, 1290, 1299, 1303, 1331, 1362, 1391, 1402, 1403, 1405, 1432, 1455, 1461, 1486, 1489, 1492, 1494, 1511, 1516, 1517, 1522, 1529, 2971, 2996, 3002, 3022, 3024, 3028, 3039, 3041, 3063, 3096, 3098, 3100, 3103, 3105, 3106, 3110, 3795, 3862
Zero-point energy: 673 kJ/mol
Entropy at 298.15 K (vibrations below 60 cm^-1 counted as 60): 451.2 J/(mol K)
Rotational constants (GHz): 2.082, 0.720, 0.629

**CO[C@@H]1CCCCC[C@@H](OCB(O)O)C1, C10H21BO4**

36
C10H21BO4
C -2.83 1.87 0.59
O -1.96 1.47 -0.45
C -0.64 1.17 -0.00
C 0.12 2.46 0.30
C 1.52 2.31 0.91
C 2.59 1.70 -0.01
C 2.87 0.21 0.20
C 1.69 -0.71 0.50
C 0.69 -0.93 -0.62
O -0.25 -1.86 -0.08
C -1.12 -2.46 -1.04
B -1.90 -3.62 -0.30
O -1.64 -3.89 1.00
O -2.82 -4.35 -0.99
C -0.01 0.33 -1.11
H -2.59 2.85 0.99
H -3.83 1.91 0.16
H -2.82 1.14 1.40
H -0.73 0.57 0.91
H 0.19 3.03 -0.63
H -0.48 3.05 0.99
H 1.47 1.75 1.85
H 1.84 3.32 1.19
H 3.53 2.23 0.16
H 2.32 1.90 -1.05
H 3.42 -0.18 -0.67
H 3.56 0.11 1.05
H 1.16 -0.36 1.38
H 2.08 -1.70 0.77
H 1.19 -1.40 -1.47
H -1.82 -1.73 -1.46
H -0.54 -2.86 -1.88
H -0.96 -3.29 1.32
H -3.22 -5.02 -0.44
H 0.70 0.93 -1.69
H -0.80 0.05 -1.80

Frequencies (harmonic, cm-1): 21, 29, 56, 68, 92, 104, 149, 173, 199, 210, 227, 240, 260, 315, 326, 342, 416, 430, 460, 465, 478, 496, 510, 549, 590, 617, 676, 746, 796, 804, 843, 859, 879, 895, 921, 948, 981, 996, 1003, 1026, 1054, 1070, 1081, 1106, 1118, 1128, 1141, 1152, 1164, 1183, 1200, 1206, 1230, 1242, 1254, 1269, 1285, 1293, 1316, 1338, 1344, 1362, 1373, 1386, 1394, 1398, 1407, 1413, 1427, 1430, 1468, 1479, 1487, 1488, 1491, 1493, 1496, 1503, 1511, 1520, 1526, 2976, 2985, 2991, 2998, 3024, 3025, 3028, 3039, 3043, 3047, 3057, 3060, 3073, 3077, 3080, 3086, 3090, 3118, 3133, 3798, 3861
Zero-point energy: 837 kJ/mol
Entropy at 298.15 K (vibrations below 60 cm^-1 counted as 60): 535.7 J/(mol K)
Rotational constants (GHz): 0.820, 0.340, 0.267